## Reaction enthalpies from bond strengths (computed, isolated molecules, 298.15 K, bond dissociation enthalpies in kJ/mol, from a machine-learned potential, ±2 kJ/mol)

CC(O)(C#N)C(F)F + C → CC + N#CC(O)C(F)F
Broken: C-C in CC(O)(C#N)C(F)F 344.9, C-H in C 438.0
Formed: C-C in CC 376.5, C-H in N#CC(O)C(F)F 371.1
ΔH = 782.9 - 747.6 = 35.3 kJ/mol